# Computed electron affinities of radicals (isolated molecules, 298.15 K, ±3 kJ/mol)

radical: anion, electron affinity (kJ/mol)
[CH2]C(=O)Nc1cc2cccc(CN)c2[nH]1: [CH2-]C(=O)Nc1cc2cccc(CN)c2[nH]1, 227
C=Cc1cccc2c1[N]C(OC)=C2: C=Cc1cccc2cc(OC)[n-]c12, 229
[CH2]C(=O)Nc1cc2cccc(C(C)(C)C)c2[nH]1: [CH2-]C(=O)Nc1cc2cccc(C(C)(C)C)c2[nH]1, 229
[CH2]C(=O)Nc1cc2cccc(C=O)c2[nH]1: [CH2-]C(=O)Nc1cc2cccc(C=O)c2[nH]1, 236
C=Cc1cccc2cc([S])[nH]c12: C=Cc1cccc2cc([S-])[nH]c12, 236
[CH2]C(=O)Nc1cc2cccc(C(=O)O)c2[nH]1: [CH2-]C(=O)Nc1cc2cccc(C(=O)O)c2[nH]1, 237
[CH2]C(=O)Nc1cc2cccc(C(F)(F)F)c2[nH]1: [CH2-]C(=O)Nc1cc2cccc(C(F)(F)F)c2[nH]1, 240
[CH2]C(=O)Nc1cc2cccc(CO)c2[nH]1: [CH2-]C(=O)Nc1cc2cccc(CO)c2[nH]1, 242
CC(=O)[N]c1cc2cccc(C)c2[nH]1: CC(=O)[N-]c1cc2cccc(C)c2[nH]1, 250
CC(=O)NC1=Cc2cccc(C)c2[N]1: CC(=O)Nc1cc2cccc(C)c2[n-]1, 251
[CH2]S(=O)(=O)c1cc2cccc(C=C)c2[nH]1: C=Cc1cccc2cc(S([CH2-])(=O)=O)[nH]c12, 251
CC(=O)[N]c1cc2cccc(C(C)(C)C)c2[nH]1: CC(=O)[N-]c1cc2cccc(C(C)(C)C)c2[nH]1, 254
CC(=O)[N]c1cc2cccc(CN)c2[nH]1: CC(=O)[N-]c1cc2cccc(CN)c2[nH]1, 255
CC(=O)NC1=Cc2cccc(C(C)(C)C)c2[N]1: CC(=O)Nc1cc2cccc(C(C)(C)C)c2[n-]1, 258
C=Cc1cccc2c1[N]C(S)=C2: C=Cc1cccc2cc(S)[n-]c12, 258
C=Cc1cccc2c1[N]C(SC)=C2: C=Cc1cccc2cc(SC)[n-]c12, 264
CC(=O)[N]c1cc2cccc(CO)c2[nH]1: CC(=O)[N-]c1cc2cccc(CO)c2[nH]1, 264
CC(=O)NC1=Cc2cccc(CN)c2[N]1: CC(=O)Nc1cc2cccc(CN)c2[n-]1, 267
CC(=O)[N]c1cc2cccc(C(=O)O)c2[nH]1: CC(=O)[N-]c1cc2cccc(C(=O)O)c2[nH]1, 271
CC(=O)[N]c1cc2cccc(C=O)c2[nH]1: CC(=O)[N-]c1cc2cccc(C=O)c2[nH]1, 274
CC(=O)[N]c1cc2cccc(C(F)(F)F)c2[nH]1: CC(=O)[N-]c1cc2cccc(C(F)(F)F)c2[nH]1, 281
CC(=O)NC1=Cc2cccc(C(=O)O)c2[N]1: CC(=O)Nc1cc2cccc(C(=O)O)c2[n-]1, 282
CC(=O)NC1=Cc2cccc(C(F)(F)F)c2[N]1: CC(=O)Nc1cc2cccc(C(F)(F)F)c2[n-]1, 288
CC(=O)NC1=Cc2cccc(C=O)c2[N]1: CC(=O)Nc1cc2cccc(C=O)c2[n-]1, 289
CC(=O)NC1=Cc2cccc(CO)c2[N]1: CC(=O)Nc1cc2cccc(CO)c2[n-]1, 290
C=Cc1cccc2c1[N]C(S(C)(=O)=O)=C2: C=Cc1cccc2cc(S(C)(=O)=O)[n-]c12, 319
C=Cc1cccc2c1[N]C([N+](=O)[O-])=C2: C=Cc1cccc2cc([N+](=O)[O-])[n-]c12, 326
CC(=O)Nc1cc2cccc(C([O])=O)c2[nH]1: CC(=O)Nc1cc2cccc(C(=O)[O-])c2[nH]1, 378